# Conformers (calculated, isolated molecules, atoms numbered as in the SMILES, hydrogens last, ±0.1 kcal/mol)

## OC[C@@H]1Cc2cc(CN[C@H]3CNCc4cncnc43)ccc2N1

conformer	shape	energy above the lowest (kcal/mol)
1	H24-O1-C2-C3 72°; O1-C2-C3-C4 171°; C6-C7-C8-N9 69°; C7-C8-N9-C10 175°; C8-N9-C10-C11 81°	0.00
2	H24-O1-C2-C3 -71°; O1-C2-C3-C4 174°; C6-C7-C8-N9 -115°; C7-C8-N9-C10 176°; C8-N9-C10-C11 79°	1.31
3	H24-O1-C2-C3 -67°; O1-C2-C3-C4 -65°; C6-C7-C8-N9 117°; C7-C8-N9-C10 -67°; C8-N9-C10-C11 159°	3.20
4	H24-O1-C2-C3 -172°; O1-C2-C3-C4 -178°; C6-C7-C8-N9 81°; C7-C8-N9-C10 172°; C8-N9-C10-C11 148°	3.26
5	H24-O1-C2-C3 -68°; O1-C2-C3-C4 -63°; C6-C7-C8-N9 -148°; C7-C8-N9-C10 91°; C8-N9-C10-C11 -66°	3.32

## OC[C@@H]1Cc2nc[nH]c2N1

conformer	shape	energy above the lowest (kcal/mol)
1	H11-O1-C2-C3 50°; O1-C2-C3-C4 63°	0.00
2	H11-O1-C2-C3 -178°; O1-C2-C3-C4 173°	0.77
3	H11-O1-C2-C3 179°; O1-C2-C3-C4 64°	1.58
4	H11-O1-C2-C3 175°; O1-C2-C3-C4 -64°	1.85
5	H11-O1-C2-C3 70°; O1-C2-C3-C4 -70°	2.95

19
OC[C@@H]1Cc2nc[nH]c2N1 conformer 1, 0.00 kcal/mol
O -1.551 -1.518 -1.551
C -2.137 -1.080 -0.346
C -1.182 -0.196 0.432
C -0.801 1.118 -0.320
C 0.673 1.163 -0.085
N 1.746 1.955 -0.426
C 2.791 1.251 -0.059
N 2.449 0.025 0.478
C 1.084 0.001 0.465
N 0.094 -0.974 0.663
H -0.685 -1.861 -1.305
H -3.034 -0.520 -0.608
H -2.436 -1.932 0.274
H -1.622 0.057 1.399
H -1.036 1.020 -1.381
H -1.353 1.967 0.079
H 3.817 1.567 -0.126
H 3.084 -0.669 0.826
H 0.098 -1.375 1.591

19
OC[C@@H]1Cc2nc[nH]c2N1 conformer 2, 0.77 kcal/mol
O -1.851 -2.140 0.827
C -0.657 -1.926 0.082
C -0.844 -0.665 -0.733
C 0.495 -0.295 -1.441
C 1.018 0.740 -0.496
N 2.121 1.550 -0.357
C 1.786 2.382 0.601
N 0.504 2.164 1.074
C 0.036 1.100 0.360
N -1.202 0.483 0.162
H -1.735 -2.915 1.378
H 0.202 -1.802 0.749
H -0.462 -2.764 -0.592
H -1.657 -0.816 -1.440
H 1.130 -1.175 -1.555
H 0.314 0.117 -2.435
H 2.416 3.146 1.021
H 0.042 2.680 1.798
H -1.658 0.135 0.997

19
OC[C@@H]1Cc2nc[nH]c2N1 conformer 3, 1.58 kcal/mol
O -0.267 -1.763 -1.931
C -1.022 -1.998 -0.748
C -0.741 -0.871 0.213
C -1.203 0.540 -0.279
C -0.091 1.370 0.279
N 0.223 2.693 0.482
C 1.434 2.656 0.995
N 1.917 1.372 1.133
C 0.924 0.565 0.660
N 0.724 -0.824 0.543
H -0.429 -2.479 -2.545
H -2.093 -2.025 -0.965
H -0.732 -2.948 -0.292
H -1.261 -1.088 1.148
H -2.187 0.774 0.123
H -1.251 0.593 -1.369
H 2.017 3.512 1.286
H 2.801 1.105 1.523
H 1.238 -1.184 -0.256

19
OC[C@@H]1Cc2nc[nH]c2N1 conformer 4, 1.85 kcal/mol
O -0.319 -0.552 3.018
C -0.713 -0.923 1.706
C 0.504 -0.823 0.810
C 1.006 0.654 0.707
C 0.460 1.023 -0.635
N 0.257 2.146 -1.402
C -0.309 1.687 -2.496
N -0.492 0.320 -2.470
C 0.020 -0.084 -1.270
N 0.073 -1.292 -0.554
H -1.097 -0.530 3.576
H -1.091 -1.947 1.680
H -1.490 -0.256 1.318
H 1.277 -1.488 1.193
H 0.602 1.234 1.534
H 2.094 0.725 0.750
H -0.604 2.277 -3.345
H -0.931 -0.238 -3.178
H 0.753 -1.933 -0.943

## OC[C@@H]1N[C@@H](C(F)F)CCC[C@H]1CCCc1ccc(O)cc1S

conformer	shape	energy above the lowest (kcal/mol)
1	H24-O1-C2-C3 -69°; O1-C2-C3-N4 -60°; N4-C5-C6-F7 -175°; C11-C12-C13-C14 -57°; C12-C13-C14-C15 -59°	0.00
2	H24-O1-C2-C3 33°; O1-C2-C3-N4 -53°; N4-C5-C6-F7 -175°; C11-C12-C13-C14 -161°; C12-C13-C14-C15 178°; hydrogen bond O1-H···N4 2.16 Å	0.42
3	H24-O1-C2-C3 35°; O1-C2-C3-N4 -49°; N4-C5-C6-F7 57°; C11-C12-C13-C14 -50°; C12-C13-C14-C15 -175°; hydrogen bond O1-H···N4 2.20 Å	0.74
4	H24-O1-C2-C3 -83°; O1-C2-C3-N4 -177°; N4-C5-C6-F7 63°; C11-C12-C13-C14 -59°; C12-C13-C14-C15 -51°	1.46
5	H24-O1-C2-C3 27°; O1-C2-C3-N4 -48°; N4-C5-C6-F7 -176°; C11-C12-C13-C14 88°; C12-C13-C14-C15 -177°; hydrogen bond O1-H···N4 2.09 Å	1.60